**Electron affinities of radicals (computed, isolated molecules, 298.15 K, machine-learned potential, ±2 kJ/mol)**

radical: anion, electron affinity (kJ/mol)
CSc1ccccc1C([O])=O: CSc1ccccc1C(=O)[O-], 319
C=CC[N]C(=O)c1cccc(C(N)=O)c1: C=CC[N-]C(=O)c1cccc(C(N)=O)c1, 317
C=CCNC(=O)c1cccc(C([NH])=O)c1: C=CCNC(=O)c1cccc(C([NH-])=O)c1, 321
C1CCC2CCCC3C[N]CCC23CC1: C1CCC2CCCC3C[N-]CCC23CC1, 76
[CH2]S(=O)(=O)CC(=O)OCC=O: [CH2-]S(=O)(=O)CC(=O)OCC=O, 264
CS(=O)(=O)[CH]C(=O)OCC=O: CS(=O)(=O)[CH-]C(=O)OCC=O, 335
CS(=O)(=O)CC(=O)O[CH]C=O: CS(=O)(=O)CC(=O)O[CH-]C=O, 253
[CH2]C(=O)Nc1cc(Cl)ncc1C(=O)Cl: [CH2-]C(=O)Nc1cc(Cl)ncc1C(=O)Cl, 267
CC(=O)[N]c1cc(Cl)ncc1C(=O)Cl: CC(=O)[N-]c1cc(Cl)ncc1C(=O)Cl, 374
[C]#CC1CCC(C(=O)OC)N(CCCc2ccccc2)C1: [C-]#CC1CCC(C(=O)OC)N(CCCc2ccccc2)C1, 317
C=C[CH]C(=O)NCCO: C=C[CH-]C(=O)NCCO, 184
C=CCC(=O)[N]CCO: C=CCC(=O)[N-]CCO, 306
C=CCC(=O)NCC[O]: C=CCC(=O)NCC[O-], 243
CC([O])CON=O: CC([O-])CON=O, 237